Vibrations of C(=C/[C@@H]1CO[C@H](NCc2nn[nH]n2)C1)/c1ncccn1, C12H15N7O, computed (isolated molecules, harmonic)

Vibrational wavenumbers, cm⁻¹: 20, 33, 42, 57, 64, 70, 104, 140, 174, 190, 224, 253, 267, 318, 356, 402, 409, 420, 465, 552, 552, 571, 587, 597, 643, 688, 719, 732, 740, 752, 767, 805, 812, 846, 852, 867, 899, 930, 964, 998, 1007, 1008, 1015, 1021, 1034, 1048, 1064, 1074, 1078, 1102, 1110, 1116, 1139, 1149, 1168, 1183, 1202, 1209, 1250, 1254, 1265, 1287, 1305, 1306, 1334, 1348, 1358, 1367, 1370, 1375, 1399, 1416, 1431, 1473, 1478, 1482, 1483, 1498, 1521, 1530, 1554, 1605, 1622, 1686, 3052, 3053, 3064, 3075, 3089, 3111, 3121, 3142, 3145, 3174, 3180, 3186, 3223, 3517, 3663
Zero-point energy: 177.8 kcal/mol
Entropy at 298.15 K (vibrations below 60 cm^-1 counted as 60): 553.3 J/(mol K)
Rotational constants (GHz): 0.505, 0.277, 0.214